Interaction energies, computed (isolated molecules, molecules kept rigid in the shapes that they have in contact, zero with the same shapes far apart, from a machine-learned potential, ±0.1 kcal/mol)

**CN(C)C and BrBr, N···Br**

| distance (Å) | interaction energy (kcal/mol) |
| --- | --- |
| 1.96 | -3.3 |
| 2.16 | -13.8 |
| 2.36 | -16.1 |
| 2.56 | -14.9 |
| 2.76 | -12.5 |
| 3.06 | -8.7 |
| 3.36 | -5.8 |
| 3.86 | -3.0 |
| 4.36 | -1.6 |
| 5.36 | -0.5 |
| 6.36 | -0.2 |
| 8.36 | 0.0 |

**N#CCC[SiH3] and CC#N, Si···N**

| distance (Å) | interaction energy (kcal/mol) |
| --- | --- |
| 3.23 | -5.9 |
| 3.43 | -6.9 |
| 3.63 | -7.2 |
| 3.83 | -7.0 |
| 4.03 | -6.5 |
| 4.33 | -5.6 |
| 4.63 | -4.7 |
| 5.13 | -3.4 |
| 5.63 | -2.4 |
| 6.63 | -1.3 |
| 7.63 | -0.8 |
| 9.63 | -0.3 |